Conformers, computed (gas phase, atoms numbered as in the SMILES, hydrogens last, machine-learned potential, ±0.1 kcal/mol)

CCOc1cccc(CS[C@@H]2CCCC[C@H]3CCN[C@@H]3C2)c1

conformer: shape, energy above the lowest (kcal/mol)
- 1: C1-C2-O3-C4 177°; C2-O3-C4-C5 -178°; C7-C8-C9-S10 69°; C8-C9-S10-C11 53°; C9-S10-C11-C12 -165°, 0.00
- 2: C1-C2-O3-C4 -177°; C2-O3-C4-C5 -4°; C7-C8-C9-S10 109°; C8-C9-S10-C11 -59°; C9-S10-C11-C12 -144°, 0.35
- 3: C1-C2-O3-C4 77°; C2-O3-C4-C5 -168°; C7-C8-C9-S10 74°; C8-C9-S10-C11 69°; C9-S10-C11-C12 -159°, 2.13
- 4: C1-C2-O3-C4 75°; C2-O3-C4-C5 -173°; C7-C8-C9-S10 143°; C8-C9-S10-C11 -78°; C9-S10-C11-C12 -174°, 3.08

CCOc1cccc(CS[C@@H]2CCCC[C@H]3CCN[C@H]3C2)c1

- 1: C1-C2-O3-C4 179°; C2-O3-C4-C5 -178°; C7-C8-C9-S10 139°; C8-C9-S10-C11 -83°; C9-S10-C11-C12 180°, 0.00
- 2: C1-C2-O3-C4 177°; C2-O3-C4-C5 -177°; C7-C8-C9-S10 136°; C8-C9-S10-C11 -79°; C9-S10-C11-C12 -173°, 1.93
- 3: C1-C2-O3-C4 -178°; C2-O3-C4-C5 -1°; C7-C8-C9-S10 61°; C8-C9-S10-C11 78°; C9-S10-C11-C12 28°, 2.97
- 4: C1-C2-O3-C4 -180°; C2-O3-C4-C5 -1°; C7-C8-C9-S10 -109°; C8-C9-S10-C11 59°; C9-S10-C11-C12 -96°, 3.38
- 5: C1-C2-O3-C4 -179°; C2-O3-C4-C5 -1°; C7-C8-C9-S10 -83°; C8-C9-S10-C11 -174°; C9-S10-C11-C12 -68°, 5.44

CCOc1cccc(N(O)C(F)(F)F)c1

- 1: C1-C2-O3-C4 -178°; C2-O3-C4-C5 179°; C7-C8-N9-O10 25°; C8-N9-O10-H24 123°; C8-N9-C11-F12 63°, 0.00
- 2: C1-C2-O3-C4 178°; C2-O3-C4-C5 -178°; C7-C8-N9-O10 124°; C8-N9-O10-H24 132°; C8-N9-C11-F12 62°, 2.07
- 3: C1-C2-O3-C4 -180°; C2-O3-C4-C5 0°; C7-C8-N9-O10 -56°; C8-N9-O10-H24 130°; C8-N9-C11-F12 61°, 2.14
- 4: C1-C2-O3-C4 -179°; C2-O3-C4-C5 179°; C7-C8-N9-O10 -32°; C8-N9-O10-H24 129°; C8-N9-C11-F12 53°, 2.29